Calculated tautomers (gas phase, 298.15 K, ±0.5 kcal/mol)

{"tautomer_a": "C=C(O)N(C(C)=O)C1C=NN=C1NN", "tautomer_b": "CC(=O)N(C(C)=O)c1c[nH]nc1NN", "delta_h_a_to_b_kcal_per_mol": -34.9, "delta_g_a_to_b_kcal_per_mol": -34.8}
{"tautomer_a": "C=C(O)N(C(C)=O)c1c[nH]nc1NN", "tautomer_b": "CC(=O)N(C(C)=O)c1c[nH]nc1NN", "delta_h_a_to_b_kcal_per_mol": -16.9, "delta_g_a_to_b_kcal_per_mol": -17.1}
{"tautomer_a": "C=C(O)N(C(=C)O)c1cn[nH]c1NN", "tautomer_b": "CC(=O)N(C(C)=O)c1c[nH]nc1NN", "delta_h_a_to_b_kcal_per_mol": -44.2, "delta_g_a_to_b_kcal_per_mol": -44.9}
{"tautomer_a": "CC(=O)N(C(C)=O)c1cn[nH]c1NN", "tautomer_b": "CC(=O)N(C(C)=O)c1c[nH]nc1NN", "delta_h_a_to_b_kcal_per_mol": -0.1, "delta_g_a_to_b_kcal_per_mol": -0.6}
{"tautomer_a": "OC(O)=CC=Cc1cccc(Br)c1", "tautomer_b": "O=C(O)CC=Cc1cccc(Br)c1", "delta_h_a_to_b_kcal_per_mol": -19.0, "delta_g_a_to_b_kcal_per_mol": -19.0}
{"tautomer_a": "CC(C)c1n[nH]c(C(O)C(F)F)c1C(F)(F)F", "tautomer_b": "CC(C)c1[nH]nc(C(O)C(F)F)c1C(F)(F)F", "delta_h_a_to_b_kcal_per_mol": 0.2, "delta_g_a_to_b_kcal_per_mol": 0.4}
{"tautomer_a": "C=CONC1=NC(=C(C)C)NN=C1S", "tautomer_b": "C=CONc1nc(C(C)C)nnc1S", "delta_h_a_to_b_kcal_per_mol": -16.7, "delta_g_a_to_b_kcal_per_mol": -16.0}
{"tautomer_a": "C=CONC1=C(S)NNC(C(=C)C)=N1", "tautomer_b": "C=CONc1nc(C(C)C)nnc1S", "delta_h_a_to_b_kcal_per_mol": -28.0, "delta_g_a_to_b_kcal_per_mol": -28.0}
{"tautomer_a": "C=CONC1N=C(C(=C)C)NNC1=S", "tautomer_b": "C=CONc1nc(C(C)C)nnc1S", "delta_h_a_to_b_kcal_per_mol": -19.1, "delta_g_a_to_b_kcal_per_mol": -19.5}
{"tautomer_a": "C=CONc1nc(C(C)C)n[nH]c1=S", "tautomer_b": "C=CONc1nc(C(C)C)nnc1S", "delta_h_a_to_b_kcal_per_mol": 10.0, "delta_g_a_to_b_kcal_per_mol": 9.4}
{"tautomer_a": "CCC(=O)C=CC=C(O)OC", "tautomer_b": "CCC(=O)C=CCC(=O)OC", "delta_h_a_to_b_kcal_per_mol": -17.4, "delta_g_a_to_b_kcal_per_mol": -18.0}
{"tautomer_a": "CC=C(O)CC=CC(=O)OC", "tautomer_b": "CCC(=O)C=CCC(=O)OC", "delta_h_a_to_b_kcal_per_mol": -11.2, "delta_g_a_to_b_kcal_per_mol": -10.9}
{"tautomer_a": "CC=C(O)C=CCC(=O)OC", "tautomer_b": "CCC(=O)C=CCC(=O)OC", "delta_h_a_to_b_kcal_per_mol": -9.5, "delta_g_a_to_b_kcal_per_mol": -9.1}
{"tautomer_a": "CCC(=O)CC=CC(=O)OC", "tautomer_b": "CCC(=O)C=CCC(=O)OC", "delta_h_a_to_b_kcal_per_mol": -0.5, "delta_g_a_to_b_kcal_per_mol": -0.3}
{"tautomer_a": "C=C(O)N=c1cc(CN)[nH]o1", "tautomer_b": "CC(=O)Nc1cc(CN)no1", "delta_h_a_to_b_kcal_per_mol": -37.3, "delta_g_a_to_b_kcal_per_mol": -38.5}
{"tautomer_a": "CC(O)=Nc1cc(CN)no1", "tautomer_b": "CC(=O)Nc1cc(CN)no1", "delta_h_a_to_b_kcal_per_mol": -7.8, "delta_g_a_to_b_kcal_per_mol": -8.6}
{"tautomer_a": "C=C(O)N=C1CC(CN)=NO1", "tautomer_b": "CC(=O)Nc1cc(CN)no1", "delta_h_a_to_b_kcal_per_mol": -32.0, "delta_g_a_to_b_kcal_per_mol": -33.0}
{"tautomer_a": "CC(=O)N=c1cc(CN)[nH]o1", "tautomer_b": "CC(=O)Nc1cc(CN)no1", "delta_h_a_to_b_kcal_per_mol": -18.6, "delta_g_a_to_b_kcal_per_mol": -19.3}
{"tautomer_a": "N=C(O)C1CCC=C1C=C(O)O", "tautomer_b": "NC(=O)C1CCC=C1CC(=O)O", "delta_h_a_to_b_kcal_per_mol": -33.8, "delta_g_a_to_b_kcal_per_mol": -34.4}
{"tautomer_a": "NC(=O)C1CCC=C1C=C(O)O", "tautomer_b": "NC(=O)C1CCC=C1CC(=O)O", "delta_h_a_to_b_kcal_per_mol": -16.5, "delta_g_a_to_b_kcal_per_mol": -17.4}
{"tautomer_a": "NC(O)=C1CCC=C1CC(=O)O", "tautomer_b": "NC(=O)C1CCC=C1CC(=O)O", "delta_h_a_to_b_kcal_per_mol": -18.4, "delta_g_a_to_b_kcal_per_mol": -18.6}
{"tautomer_a": "N=C(O)C1CCC=C1CC(=O)O", "tautomer_b": "NC(=O)C1CCC=C1CC(=O)O", "delta_h_a_to_b_kcal_per_mol": -13.1, "delta_g_a_to_b_kcal_per_mol": -13.6}
{"tautomer_a": "O=c1cc(O)[nH]c(=O)n1-c1ccc(F)cc1", "tautomer_b": "O=C1CC(=O)N(c2ccc(F)cc2)C(=O)N1", "delta_h_a_to_b_kcal_per_mol": -9.1, "delta_g_a_to_b_kcal_per_mol": -9.8}
{"tautomer_a": "O=c1nc(O)cc(O)n1-c1ccc(F)cc1", "tautomer_b": "O=C1CC(=O)N(c2ccc(F)cc2)C(=O)N1", "delta_h_a_to_b_kcal_per_mol": -18.2, "delta_g_a_to_b_kcal_per_mol": -19.1}
{"tautomer_a": "O=c1cc(O)n(-c2ccc(F)cc2)c(O)n1", "tautomer_b": "O=C1CC(=O)N(c2ccc(F)cc2)C(=O)N1", "delta_h_a_to_b_kcal_per_mol": -27.5, "delta_g_a_to_b_kcal_per_mol": -28.3}
{"tautomer_a": "O=c1cc(O)n(-c2ccc(F)cc2)c(=O)[nH]1", "tautomer_b": "O=C1CC(=O)N(c2ccc(F)cc2)C(=O)N1", "delta_h_a_to_b_kcal_per_mol": -9.5, "delta_g_a_to_b_kcal_per_mol": -10.3}
{"tautomer_a": "CN(C)c1cc(=O)cc[nH]1", "tautomer_b": "CN(C)c1cc(O)ccn1", "delta_h_a_to_b_kcal_per_mol": -7.1, "delta_g_a_to_b_kcal_per_mol": -7.5}
{"tautomer_a": "CN(C)C1=NC=CC(=O)C1", "tautomer_b": "CN(C)c1cc(O)ccn1", "delta_h_a_to_b_kcal_per_mol": -11.4, "delta_g_a_to_b_kcal_per_mol": -10.4}
{"tautomer_a": "NC(=O)CN=C(O)OCCO", "tautomer_b": "NC(=O)CNC(=O)OCCO", "delta_h_a_to_b_kcal_per_mol": -19.8, "delta_g_a_to_b_kcal_per_mol": -20.6}
{"tautomer_a": "NC(O)=CN=C(O)OCCO", "tautomer_b": "NC(=O)CNC(=O)OCCO", "delta_h_a_to_b_kcal_per_mol": -40.3, "delta_g_a_to_b_kcal_per_mol": -41.6}
{"tautomer_a": "NC(O)=CNC(=O)OCCO", "tautomer_b": "NC(=O)CNC(=O)OCCO", "delta_h_a_to_b_kcal_per_mol": -20.9, "delta_g_a_to_b_kcal_per_mol": -22.3}
{"tautomer_a": "N=C(O)CN=C(O)OCCO", "tautomer_b": "NC(=O)CNC(=O)OCCO", "delta_h_a_to_b_kcal_per_mol": -29.9, "delta_g_a_to_b_kcal_per_mol": -31.1}
{"tautomer_a": "Nc1ncc(-c2ccccc2)[nH]1", "tautomer_b": "Nc1nc(-c2ccccc2)c[nH]1", "delta_h_a_to_b_kcal_per_mol": -1.2, "delta_g_a_to_b_kcal_per_mol": -1.0}
{"tautomer_a": "N=c1[nH]cc(-c2ccccc2)[nH]1", "tautomer_b": "Nc1nc(-c2ccccc2)c[nH]1", "delta_h_a_to_b_kcal_per_mol": -10.9, "delta_g_a_to_b_kcal_per_mol": -10.7}
{"tautomer_a": "C=C(C)C(=N)C(O)O", "tautomer_b": "C=C(C)C(N)C(=O)O", "delta_h_a_to_b_kcal_per_mol": -17.2, "delta_g_a_to_b_kcal_per_mol": -16.8}
{"tautomer_a": "C=C(C)C(N)=C(O)O", "tautomer_b": "C=C(C)C(N)C(=O)O", "delta_h_a_to_b_kcal_per_mol": -16.3, "delta_g_a_to_b_kcal_per_mol": -16.4}